Effects of one substituent (computed, isolated molecules, 298.15 K, ±0.6 kcal/mol)

**Bond dissociation enthalpy**

substituent: molecule; product; bond dissociation enthalpy (kcal/mol)
ethyl: CCOc1cccc(CC)c1; CCOc1[c]ccc(CC)c1 + [H]; 112.8
methyl: CCOc1cccc(C)c1; CCOc1[c]ccc(C)c1 + [H]; 112.8
cyclopropyl: CCOc1cccc(C2CC2)c1; CCOc1[c]ccc(C2CC2)c1 + [H]; 112.9
tert-butyl: CCOc1cccc(C(C)(C)C)c1; CCOc1[c]ccc(C(C)(C)C)c1 + [H]; 112.9
ethynyl: C#Cc1cccc(OCC)c1; C#Cc1cc[c]c(OCC)c1 + [H]; 113.1
mercapto: CCOc1cccc(S)c1; CCOc1[c]ccc(S)c1 + [H]; 113.3
methylthio: CCOc1cccc(SC)c1; CCOc1[c]ccc(SC)c1 + [H]; 113.3
acetoxy: CCOc1cccc(OC(C)=O)c1; CCOc1[c]ccc(OC(C)=O)c1 + [H]; 113.5
methoxy: CCOc1cccc(OC)c1; CCOc1[c]ccc(OC)c1 + [H]; 113.6
fluoro: CCOc1cccc(F)c1; CCOc1[c]ccc(F)c1 + [H]; 113.6
hydroxy: CCOc1cccc(O)c1; CCOc1[c]ccc(O)c1 + [H]; 113.7
nitro: CCOc1cccc([N+](=O)[O-])c1; CCOc1[c]ccc([N+](=O)[O-])c1 + [H]; 113.8

**Deprotonation enthalpy**

substituent: molecule; product; deprotonation enthalpy (kcal/mol)
bromo: CN(CBr)C(=O)Cc1ccc(C#N)cc1; CN(CBr)C(=O)[CH-]c1ccc(C#N)cc1; 333.2
cyano: CN(CC#N)C(=O)Cc1ccc(C#N)cc1; CN(CC#N)C(=O)[CH-]c1ccc(C#N)cc1; 336.3
methylthio: CSCN(C)C(=O)Cc1ccc(C#N)cc1; CSCN(C)C(=O)[CH-]c1ccc(C#N)cc1; 338.5
dimethylphosphino: CN(CP(C)C)C(=O)Cc1ccc(C#N)cc1; CN(CP(C)C)C(=O)[CH-]c1ccc(C#N)cc1; 341.4
oxiranyl: CN(CC1CO1)C(=O)Cc1ccc(C#N)cc1; CN(CC1CO1)C(=O)[CH-]c1ccc(C#N)cc1; 341.6
propynyl: CC#CCN(C)C(=O)Cc1ccc(C#N)cc1; CC#CCN(C)C(=O)[CH-]c1ccc(C#N)cc1; 343.2
H: CN(C)C(=O)Cc1ccc(C#N)cc1; CN(C)C(=O)[CH-]c1ccc(C#N)cc1; 343.3